Bond dissociation enthalpies, computed (gas phase, 298.15 K, some bonds left out, ±0.5 kcal/mol)

**Cc1oncc1CO**

bond: radicals formed | bond dissociation enthalpy (kcal/mol)
- C-O: [CH2]c1cnoc1C + hydroxyl radical ([OH]) | 82.4
- C-H: Cc1oncc1[CH]O + hydrogen atom ([H]) | 86.1
- C-H: [CH2]c1oncc1CO + hydrogen atom ([H]) | 90.1
- O-H: Cc1oncc1C[O] + hydrogen atom ([H]) | 106.4
- C-C: Cc1[c]cno1 + [CH2]O | 106.9
- C-C: methyl radical ([CH3]) + OCc1[c]onc1 | 112.5
- C-H: Cc1on[c]c1CO + hydrogen atom ([H]) | 116.4

**Cc1onnc1C(C)C**

- C-C: C[CH]c1nnoc1C + methyl radical ([CH3]) | 78.9
- C-H: C[C](C)c1nnoc1C + hydrogen atom ([H]) | 89.0
- C-H: [CH2]c1onnc1C(C)C + hydrogen atom ([H]) | 90.0
- C-H: [CH2]C(C)c1nnoc1C + hydrogen atom ([H]) | 102.5
- C-C: Cc1[c]nno1 + isopropyl radical (C[CH]C) | 111.7

**Cc1onnc1[N+](=O)[O-]**

- C-N: Cc1[c]nno1 + O=[N+][O-] | 74.4
- C-H: [CH2]c1onnc1[N+](=O)[O-] + hydrogen atom ([H]) | 91.7

**Cc1sccc1F**

- C-H: [CH2]c1sccc1F + hydrogen atom ([H]) | 87.2
- C-C: methyl radical ([CH3]) + Fc1[c]scc1 | 111.2
- C-H: Cc1sc[c]c1F + hydrogen atom ([H]) | 116.9
- C-H: Cc1s[c]cc1F + hydrogen atom ([H]) | 117.8
- C-F: Cc1[c]ccs1 + fluorine atom ([F]) | 125.7

**Cc1sccc1[N+](=O)[O-]**

- C-N: Cc1[c]ccs1 + O=[N+][O-] | 75.3
- C-H: [CH2]c1sccc1[N+](=O)[O-] + hydrogen atom ([H]) | 87.4
- C-C: methyl radical ([CH3]) + O=[N+]([O-])c1[c]scc1 | 112.0
- C-H: Cc1sc[c]c1[N+](=O)[O-] + hydrogen atom ([H]) | 117.6
- C-H: Cc1s[c]cc1[N+](=O)[O-] + hydrogen atom ([H]) | 118.3

**Cc1scnc1C=NO**

- N-O: Cc1scnc1C=[N] + hydroxyl radical ([OH]) | 62.2
- O-H: Cc1scnc1C=N[O] + hydrogen atom ([H]) | 84.8
- C-H: [CH2]c1scnc1C=NO + hydrogen atom ([H]) | 85.9
- C-C: methyl radical ([CH3]) + ON=Cc1[c]scn1 | 109.4
- C-H: Cc1s[c]nc1C=NO + hydrogen atom ([H]) | 111.5
- C-C: Cc1[c]ncs1 + [CH]=NO | 114.4

**Cc1scnc1Cl**

- C-H: [CH2]c1scnc1Cl + hydrogen atom ([H]) | 87.3
- C-Cl: Cc1[c]ncs1 + chlorine atom ([Cl]) | 97.4
- C-C: methyl radical ([CH3]) + Clc1[c]scn1 | 111.7

**Cc1snnc1CO**

- C-O: [CH2]c1nnsc1C + hydroxyl radical ([OH]) | 82.8
- C-H: Cc1snnc1[CH]O + hydrogen atom ([H]) | 85.9
- C-H: [CH2]c1snnc1CO + hydrogen atom ([H]) | 89.0
- C-C: Cc1[c]nns1 + [CH2]O | 104.1
- O-H: Cc1snnc1C[O] + hydrogen atom ([H]) | 106.1
- C-C: methyl radical ([CH3]) + OCc1[c]snn1 | 110.2